Calculated positions (Å) and forces (eV/Å, ±0.009), distorted molecules. Atoms in the order of the SMILES, hydrogens last

**N#CCC/C(O)=C/[N+](=O)[O-]**

Energy above the relaxed shape: 0.961 eV

atom	x (Å)	y (Å)	z (Å)	Fx (eV/Å)	Fy (eV/Å)	Fz (eV/Å)
N1	0.799	2.459	1.717	0.207	0.301	-0.035
C2	1.332	1.649	1.086	-1.484	0.438	1.162
C3	1.784	0.539	0.348	5.989	2.968	-3.245
C4	1.022	0.135	-0.848	-1.634	-0.859	-0.193
C5	-0.177	-0.550	-0.283	-0.681	-0.370	-0.598
O6	0.119	-1.633	0.423	-0.001	0.007	-0.025
C7	-1.423	-0.069	-0.481	-0.044	-0.019	0.028
N8	-2.573	-0.708	0.061	-0.001	0.036	0.069
O9	-3.662	-0.214	-0.164	-0.006	-0.013	-0.016
O10	-2.418	-1.744	0.739	-0.004	0.004	-0.008
H11	2.255	-0.211	0.897	-0.003	-1.419	1.151
H12	2.869	1.039	-0.180	-2.604	-1.219	1.394
H13	0.712	0.968	-1.475	0.107	0.090	0.149
H14	1.561	-0.582	-1.467	0.166	0.063	0.178
H15	-0.740	-1.985	0.753	-0.006	0.011	0.001
H16	-1.640	0.822	-1.039	0.001	-0.018	-0.010

**C=C/C=C/C(=O)Oc1ccccc1**

Energy above the relaxed shape: 0.577 eV

atom	x (Å)	y (Å)	z (Å)	Fx (eV/Å)	Fy (eV/Å)	Fz (eV/Å)
C1	1.643	1.968	4.775	5.756	4.728	2.721
C2	0.900	1.200	4.124	-3.983	-3.864	-3.756
C3	0.928	1.095	2.644	1.181	1.237	0.561
C4	0.126	0.319	1.927	0.005	-0.443	-0.753
C5	0.267	0.269	0.442	-2.093	-1.240	2.245
O6	1.004	0.911	-0.191	1.974	1.546	-1.872
O7	-0.653	-0.613	-0.057	-0.159	-0.024	0.036
C8	-0.727	-0.791	-1.431	-0.880	0.289	0.292
C9	-1.984	-0.679	-2.031	0.229	-0.473	0.601
C10	-2.140	-0.959	-3.376	0.401	0.436	0.145
C11	-1.005	-1.253	-4.136	-0.485	0.026	-0.021
C12	0.232	-1.330	-3.537	0.842	-0.513	-0.060
C13	0.367	-1.125	-2.155	1.423	-0.097	-1.375
H14	1.688	2.052	5.859	-0.391	-0.164	-0.239
H15	2.491	2.592	4.285	-1.731	-1.054	0.585
H16	0.156	0.563	4.613	0.234	0.247	-0.075
H17	1.678	1.746	2.118	-0.801	-0.768	0.485
H18	-0.608	-0.327	2.368	-0.213	-0.138	0.179
H19	-2.807	-0.481	-1.371	-0.353	0.210	-0.022
H20	-3.113	-0.869	-3.829	-0.080	-0.105	-0.095
H21	-1.108	-1.416	-5.187	-0.003	-0.120	-0.407
H22	1.118	-1.624	-4.141	-0.725	0.402	0.564
H23	1.364	-1.150	-1.741	-0.149	-0.116	0.264